## Electron affinities of radicals, calculated (gas phase, 298.15 K, machine-learned potential, ±3 kJ/mol)

radical: anion, electron affinity (kJ/mol)
[CH2]S(=O)(=O)c1cccc(NC(=O)CN)c1: [CH2-]S(=O)(=O)c1cccc(NC(=O)CN)c1, 232.4
CS(=O)(=O)c1cccc([N]C(=O)CN)c1: CS(=O)(=O)c1cccc([N-]C(=O)CN)c1, 319.9
CS(=O)(=O)c1cccc(NC(=O)[CH]N)c1: CS(=O)(=O)c1cccc(NC(=O)[CH-]N)c1, 152.3